Molecules relaxed and distorted: computed positions (Å); atoms in the order of the SMILES, hydrogens last

**CN(C)[C@@H](O)CO**

82.4 kcal/mol higher:
18
positions
C 1.365 0.361 -1.363
N 0.393 0.374 -0.173
C -0.322 1.652 0.029
C -0.392 -0.789 -0.175
O 0.296 -1.887 -0.525
C -1.031 -0.825 1.067
O -0.009 -1.139 2.140
H 0.527 0.564 -2.312
H 1.819 -0.419 -1.559
H 2.005 1.400 -1.280
H -0.966 1.840 -0.716
H -0.742 1.736 0.963
H 0.459 2.477 -0.004
H -1.224 -0.656 -1.092
H 0.814 -2.189 0.254
H -1.616 -1.895 1.246
H -1.773 -0.268 1.375
H 0.678 -0.553 1.891

Relaxed:
18
positions
C 1.232 0.524 -1.394
N 0.464 0.405 -0.159
C -0.298 1.632 0.044
C -0.415 -0.765 -0.200
O 0.317 -1.908 -0.555
C -1.037 -0.978 1.170
O -0.002 -1.144 2.125
H 0.581 0.699 -2.262
H 1.801 -0.382 -1.566
H 1.916 1.365 -1.302
H -1.072 1.770 -0.725
H -0.774 1.643 1.021
H 0.382 2.479 -0.005
H -1.192 -0.646 -0.968
H 0.781 -2.187 0.241
H -1.611 -1.901 1.152
H -1.708 -0.161 1.444
H 0.635 -0.444 1.937

**O=[N+]([O-])c1ccc(/C=C/C=C/C=C/[C@@H]2CO2)cc1**

Relaxed:
31
positions
O -5.315 3.069 -4.486
N -5.251 2.080 -3.771
O -6.141 1.250 -3.647
C -4.018 1.872 -3.007
C -3.001 2.805 -3.105
C -1.840 2.596 -2.375
C -1.683 1.468 -1.560
C -0.434 1.301 -0.823
C -0.073 0.219 -0.105
C 1.176 0.122 0.608
C 1.533 -0.964 1.326
C 2.771 -1.068 2.063
C 3.114 -2.143 2.788
C 4.376 -2.243 3.532
C 4.988 -3.545 3.814
O 4.289 -2.841 4.836
C -2.741 0.550 -1.485
C -3.908 0.744 -2.204
H -3.127 3.669 -3.737
H -1.036 3.317 -2.440
H 0.259 2.134 -0.880
H -0.732 -0.639 -0.041
H 1.846 0.974 0.564
H 0.859 -1.813 1.368
H 3.447 -0.219 2.019
H 2.445 -2.993 2.858
H 5.026 -1.376 3.490
H 6.061 -3.608 3.947
H 4.496 -4.442 3.458
H -2.659 -0.321 -0.852
H -4.728 0.045 -2.149

59.6 kcal/mol higher:
31
positions
O -5.311 3.061 -4.555
N -5.223 2.013 -3.759
O -6.100 1.251 -3.647
C -4.109 1.811 -3.012
C -3.035 2.764 -3.127
C -1.882 2.604 -2.370
C -1.652 1.457 -1.587
C -0.429 1.287 -0.786
C -0.053 0.173 -0.058
C 1.111 0.107 0.648
C 1.556 -0.935 1.298
C 2.785 -1.121 2.113
C 3.047 -2.091 2.795
C 4.324 -2.284 3.559
C 4.995 -3.549 3.757
O 4.261 -2.785 4.807
C -2.697 0.558 -1.463
C -3.872 0.777 -2.252
H -3.164 3.616 -3.720
H -1.015 3.328 -2.466
H 0.332 2.130 -0.903
H -0.756 -0.589 -0.097
H 1.802 1.046 0.591
H 0.878 -1.769 1.396
H 3.405 -0.175 2.065
H 2.544 -3.036 2.760
H 4.990 -1.401 3.512
H 6.087 -3.631 3.985
H 4.481 -4.442 3.421
H -2.660 -0.314 -0.823
H -4.750 0.025 -2.162